**Vibrations, computed (isolated molecules, harmonic)**

CCCCS(=O)(=O)[C@@]1(N)[C@H](CCCOCN)CC[C@H]1N, C13H29N3O3S:

Vibrational wavenumbers, cm⁻¹: 13, 20, 25, 43, 60, 67, 78, 80, 103, 115, 148, 157, 176, 199, 215, 218, 247, 248, 255, 265, 283, 292, 327, 329, 348, 360, 378, 382, 410, 446, 481, 494, 513, 524, 530, 559, 588, 622, 683, 726, 750, 757, 808, 817, 832, 837, 876, 883, 895, 903, 926, 932, 933, 952, 971, 1009, 1019, 1022, 1053, 1065, 1076, 1088, 1094, 1105, 1125, 1129, 1133, 1140, 1149, 1158, 1187, 1211, 1216, 1224, 1244, 1257, 1266, 1280, 1297, 1303, 1315, 1322, 1330, 1332, 1334, 1340, 1348, 1358, 1363, 1372, 1381, 1399, 1405, 1413, 1415, 1419, 1427, 1430, 1460, 1487, 1492, 1496, 1499, 1503, 1506, 1508, 1512, 1516, 1520, 1653, 1656, 1671, 2996, 3025, 3028, 3032, 3033, 3034, 3038, 3038, 3040, 3049, 3050, 3069, 3078, 3081, 3084, 3094, 3097, 3104, 3111, 3113, 3118, 3128, 3157, 3489, 3499, 3525, 3584, 3594, 3616
Zero-point energy: 11.903 eV
Entropy at 298.15 K (vibrations below 60 cm^-1 counted as 60): 672.4 J/(mol K)
Rotational constants (GHz): 0.419, 0.152, 0.123

CCCCc1ccnnc1/N=C/c1ccc(N)cc1, C15H18N4:

Vibrational wavenumbers, cm⁻¹: 22, 28, 53, 55, 74, 78, 103, 134, 163, 192, 208, 237, 247, 260, 316, 321, 360, 368, 381, 410, 422, 486, 507, 528, 544, 572, 593, 625, 649, 662, 735, 737, 781, 793, 813, 830, 835, 848, 863, 891, 906, 925, 940, 958, 981, 988, 1007, 1030, 1033, 1072, 1083, 1087, 1091, 1134, 1143, 1160, 1187, 1197, 1224, 1246, 1257, 1281, 1292, 1316, 1321, 1334, 1338, 1360, 1363, 1388, 1396, 1404, 1418, 1468, 1474, 1482, 1493, 1503, 1508, 1516, 1560, 1598, 1617, 1626, 1653, 1666, 1678, 3019, 3026, 3034, 3039, 3054, 3071, 3074, 3097, 3108, 3115, 3172, 3174, 3180, 3188, 3199, 3204, 3578, 3685
Zero-point energy: 8.396 eV
Entropy at 298.15 K (vibrations below 60 cm^-1 counted as 60): 574.3 J/(mol K)
Rotational constants (GHz): 0.504, 0.196, 0.150